**Conformers of C#CC/C=C\C=N\C(C)(C)C (calculated, isolated molecules, atoms numbered as in the SMILES, hydrogens last, ±0.1 kcal/mol)**

conformer	shape	energy above the lowest (kcal/mol)
1	C2-C3-C4-C5 -123°; C4-C5-C6-N7 -179°; C6-N7-C8-C9 -59°	0.00
2	C2-C3-C4-C5 -171°; C4-C5-C6-N7 -6°; C6-N7-C8-C9 -121°	0.03
3	C2-C3-C4-C5 117°; C4-C5-C6-N7 -180°; C6-N7-C8-C9 -61°	0.03
4	C2-C3-C4-C5 11°; C4-C5-C6-N7 -179°; C6-N7-C8-C9 179°	1.44